## Isomers of C10H14BrN5O2S (calculated, isolated molecules, 298.15 K, machine-learned potential, ±3 kJ/mol)

isomer: relative enthalpy (kJ/mol)
- CS[C@@H](Br)[C@H](C)c1nc(C)c(N(C)c2nnno2)o1: 265
- NC(=O)Sc1cncnc1C[C@@H]1N[C@@H](Br)OC[C@H]1N: 0